Reaction enthalpies from bond strengths (computed, isolated molecules, 298.15 K, bond dissociation enthalpies in kcal/mol, from a machine-learned potential, ±0.5 kcal/mol)

CC#Cc1cc(N)on1 + ClCl (chlorine) → Cl (hydrogen chloride) + CC#Cc1noc(N)c1Cl
Broken: H-C in CC#Cc1cc(N)on1 122.4, Cl-Cl in ClCl (chlorine) 57.8
Formed: H-Cl in Cl (hydrogen chloride) 103.0, C-Cl in CC#Cc1noc(N)c1Cl 102.7
ΔH = 180.2 - 205.7 = -25.5 kcal/mol